Electron affinities of radicals, computed (gas phase, 298.15 K, ±2 kJ/mol)

{"radical": "[CH2]C(=O)OC(O)(C#N)Cc1ccc(Cl)cc1", "anion": "[CH2-]C(=O)OC(O)(C#N)Cc1ccc(Cl)cc1", "electron_affinity_kj_per_mol": 278}
{"radical": "CC(=O)OC([O])(C#N)Cc1ccc(Cl)cc1", "anion": "CC(=O)OC([O-])(C#N)Cc1ccc(Cl)cc1", "electron_affinity_kj_per_mol": 388}
{"radical": "Cc1ccc(SC2SC3=C([N]N=N3)C2N)c(F)c1", "anion": "Cc1ccc(SC2Sc3nn[n-]c3C2N)c(F)c1", "electron_affinity_kj_per_mol": 318}
{"radical": "Cc1ccc(SC2Sc3nn[nH]c3C2[NH])c(F)c1", "anion": "Cc1ccc(SC2Sc3nn[nH]c3C2[NH-])c(F)c1", "electron_affinity_kj_per_mol": 204}
{"radical": "[C]#CC1CN(O)CCO1", "anion": "[C-]#CC1CN(O)CCO1", "electron_affinity_kj_per_mol": 337}
{"radical": "C#CC1CN([O])CCO1", "anion": "C#CC1CN([O-])CCO1", "electron_affinity_kj_per_mol": 90}
{"radical": "COC(=O)c1nc(C#N)cc(C[O])n1", "anion": "COC(=O)c1nc(C#N)cc(C[O-])n1", "electron_affinity_kj_per_mol": 288}
{"radical": "[CH2]C(=O)C1C=C(c2ccc(C)cc2)C1", "anion": "[CH2-]C(=O)C1C=C(c2ccc(C)cc2)C1", "electron_affinity_kj_per_mol": 190}
{"radical": "CC(=O)[C]1C=C(c2ccc(C)cc2)C1", "anion": "CC(=O)[C-]1C=C(c2ccc(C)cc2)C1", "electron_affinity_kj_per_mol": 169}
{"radical": "C=CCC(C[O])OC(F)(F)F", "anion": "C=CCC(C[O-])OC(F)(F)F", "electron_affinity_kj_per_mol": 246}